Heats of reaction (calculated, isolated molecules, 298.15 K, from a machine-learned potential, ±0.7 kcal/mol):

reaction: type | ΔH (kcal/mol) | Gibbs energy of reaction (kcal/mol)
CC(=O)OC(CC(N)=O)Cc1ccccc1 = CC(=O)OC(CC#N)Cc1ccccc1 + O: reverse of the addition of water to the C≡N bond | 16.6 | 5.0
CN(C)c1ccoc1[N+](=O)[O-] + O = CN(C)c1ccoc1 + O[N+](=O)[O-]: reverse of the nitration of the aromatic ring with nitric acid | 24.7 | 23.6
CN(CCl)c1cnsc1 + Cl = CN(C)c1cnsc1 + ClCl: reverse of the chlorination of a saturated carbon | 32.7 | 32.1
CC(=O)OCC#CC(N)Cl + Cl = CC(=O)OCC#CCN + ClCl: reverse of the chlorination of a saturated carbon | 30.9 | 29.9
NCc1nc(N)c([N+](=O)[O-])o1 + O = NCc1nc(N)co1 + O[N+](=O)[O-]: reverse of the nitration of the aromatic ring with nitric acid | 31.1 | 29.4
N + O=C(O)N[N+](=O)[O-] = NC(=O)N[N+](=O)[O-] + O: reverse of the hydrolysis of the C(=O)-N bond | -5.1 | -5.4